# Computed conformers (gas phase, atoms numbered as in the SMILES, hydrogens last, from a machine-learned potential, ±0.4 kJ/mol)

## C#Cc1cnc(S(=O)(=O)[C@@H]2CCC[C@H]3C[C@@H](OCC)CC[C@H]32)cn1

conformer  shape                                                                                                                                                                                                   ΔE (kJ/mol)
1          N5-C6-S7-O8 -169°; C6-S7-C10-C11 -63°; C15-C16-O17-C18 -80°; C16-O17-C18-C19 -84°; S7 on C10 axial; C15 on C14 equatorial; C21 on C22 axial; C13 on C14 axial; O17 on C16 axial; C10 on C22 equatorial  0.00
2          N5-C6-S7-O8 -170°; C6-S7-C10-C11 -64°; C15-C16-O17-C18 -152°; C16-O17-C18-C19 85°; S7 on C10 axial; C15 on C14 equatorial; C21 on C22 axial; C13 on C14 axial; O17 on C16 axial; C10 on C22 equatorial  0.41
3          N5-C6-S7-O8 -39°; C6-S7-C10-C11 -69°; C15-C16-O17-C18 -151°; C16-O17-C18-C19 84°; S7 on C10 axial; C15 on C14 equatorial; C21 on C22 axial; C13 on C14 axial; O17 on C16 axial; C10 on C22 equatorial   7.00
4          N5-C6-S7-O8 167°; C6-S7-C10-C11 84°; C15-C16-O17-C18 -152°; C16-O17-C18-C19 84°; S7 on C10 axial; C15 on C14 equatorial; C21 on C22 axial; C13 on C14 axial; O17 on C16 axial; C10 on C22 equatorial    9.84
5          N5-C6-S7-O8 -170°; C6-S7-C10-C11 -49°; C15-C16-O17-C18 -170°; C16-O17-C18-C19 172°                                                                                                                      13.47

## CC(C)COC(=N)CP(C)C

conformer  shape                                                                                      ΔE (kJ/mol)
1          C1-C2-C4-O5 175°; C2-C4-O5-C6 -177°; C4-O5-C6-N7 -2°; O5-C6-C8-P9 -89°; C6-C8-P9-C10 -58°  0.00
2          C1-C2-C4-O5 -62°; C2-C4-O5-C6 180°; C4-O5-C6-N7 1°; O5-C6-C8-P9 91°; C6-C8-P9-C10 -46°     0.22
3          C1-C2-C4-O5 66°; C2-C4-O5-C6 88°; C4-O5-C6-N7 -3°; O5-C6-C8-P9 96°; C6-C8-P9-C10 -45°      1.74
4          C1-C2-C4-O5 177°; C2-C4-O5-C6 -84°; C4-O5-C6-N7 0°; O5-C6-C8-P9 90°; C6-C8-P9-C10 55°      1.75

## c1cnc2c(c1)CCCCO2

conformer  shape                    ΔE (kJ/mol)
1          differs in other angles  0.00
2          differs in other angles  6.24

## CC#CCO[SiH2]OC

conformer  shape                                                     ΔE (kJ/mol)
1          C3-C4-O5-Si6 35°; C4-O5-Si6-O7 53°; O5-Si6-O7-C8 -96°     0.00
2          C3-C4-O5-Si6 -82°; C4-O5-Si6-O7 86°; O5-Si6-O7-C8 -80°    0.10
3          C3-C4-O5-Si6 63°; C4-O5-Si6-O7 57°; O5-Si6-O7-C8 65°      0.12
4          C3-C4-O5-Si6 178°; C4-O5-Si6-O7 -63°; O5-Si6-O7-C8 -63°   2.75
5          C3-C4-O5-Si6 -53°; C4-O5-Si6-O7 -159°; O5-Si6-O7-C8 -67°  4.79

## O=CC1=CCCS1(=O)=O

conformer  shape              ΔE (kJ/mol)
1          O1-C2-C3-C4 2°     0.00
2          O1-C2-C3-C4 -174°  5.85

## CC(C)[C@@H]1C[C@@H](Cl)CC[C@@H]1C(=O)O

conformer  shape                                                                                                                      ΔE (kJ/mol)
1          C1-C2-C4-C5 -57°; C9-C10-C11-O12 -75°; C10-C11-O13-H30 -178°; C2 on C4 equatorial; Cl7 on C6 axial; C11 on C10 axial       0.00
2          C1-C2-C4-C5 43°; C9-C10-C11-O12 -52°; C10-C11-O13-H30 180°; C2 on C4 equatorial; Cl7 on C6 axial; C11 on C10 axial         5.57
3          C1-C2-C4-C5 57°; C9-C10-C11-O12 116°; C10-C11-O13-H30 179°; C2 on C4 equatorial; Cl7 on C6 axial; C11 on C10 axial         10.79
4          C1-C2-C4-C5 -67°; C9-C10-C11-O12 160°; C10-C11-O13-H30 -178°; C2 on C4 axial; Cl7 on C6 equatorial; C11 on C10 equatorial  20.56
5          C1-C2-C4-C5 84°; C9-C10-C11-O12 -22°; C10-C11-O13-H30 179°; C2 on C4 axial; Cl7 on C6 equatorial; C11 on C10 equatorial    21.64